Reaction thermochemistry, calculated (gas phase, 298.15 K, ±0.7 kcal/mol)

| reaction | type | ΔH (kcal/mol) | ΔG (kcal/mol) |
| --- | --- | --- | --- |
| O=C(CCCO)OCC(F)F + methane (C) = CCCC(=O)OCC(F)F + methanol (CO) | exchange of groups with methane | 6.6 | 4.0 |
| O=C(CCCO)OCC(F)F = O=CCCC(=O)OCC(F)F + hydrogen ([H][H]) | loss of hydrogen from the alcohol | 16.6 | 7.7 |